## Computed enthalpies of isomers (gas phase, 298.15 K, ±1.1 kJ/mol)

### C15H23F3N2O2Si

| isomer | ΔH relative to the lowest isomer listed (kJ/mol) |
| --- | --- |
| C#C[C@@H]1N(CN)CCC[C@@]1(C(=O)O)[Si@@](C)(CC=C)CC(F)(F)F | 5 |
| C#C[C@@H]1N(CN)CCC[C@]1(C(=O)O)[Si@](C)(CC=C)CC(F)(F)F | 0 |
| C#C[C@@H]1N(CN)CCC[C@@]1(C(=O)O)[Si@](C)(CC=C)CC(F)(F)F | 17 |
| C#C[C@@H]1N(CN)CCC[C@]1(C(=O)O)[Si@@](C)(CC=C)CC(F)(F)F | 5 |

### C6H9NO

| isomer | ΔH relative to the lowest isomer listed (kJ/mol) |
| --- | --- |
| CN(C)/C=C/C=C=O | 0 |
| CN(C)/C=C\C=C=O | 8 |